**Bonds broken and formed, computed (isolated molecules, 298.15 K, bond dissociation enthalpies in kJ/mol, ±2 kJ/mol)**

CC(C)CNS(=O)(=O)CCN + Cl -> CC(C)CNS(=O)(=O)C(Cl)CN + [H][H]; broken C-H in CC(C)CNS(=O)(=O)CCN 423.6, Cl-H in Cl 431.1; formed C-Cl in CC(C)CNS(=O)(=O)C(Cl)CN 351.4, H-H in [H][H] 435.4; ΔH 854.7 - 786.8 = 67.9 kJ/mol